**Computed reaction enthalpies from bond strengths (isolated molecules, 298.15 K, bond dissociation enthalpies in kcal/mol, machine-learned potential, ±0.5 kcal/mol)**

N=C(N)CCO + OO → O + N=C(CCO)NO: ΔH -27.9 kcal/mol
  broken: H-N in N=C(N)CCO 101.5, O-O in OO 50.1
  formed: H-O in O 118.6, N-O in N=C(CCO)NO 60.9